## Conformers (computed, isolated molecules, atoms numbered as in the SMILES, hydrogens last, ±0.1 kcal/mol)

### C=C(C)CC(=O)N(C)C[SiH3]

| conformer | shape | ΔE (kcal/mol) |
| --- | --- | --- |
| 1 | C1-C2-C4-C5 131°; C2-C4-C5-O6 99°; C4-C5-N7-C8 -2°; C5-N7-C9-Si10 -90° | 0.00 |
| 2 | C1-C2-C4-C5 127°; C2-C4-C5-O6 103°; C4-C5-N7-C8 -2°; C5-N7-C9-Si10 89° | 0.40 |
| 3 | C1-C2-C4-C5 -8°; C2-C4-C5-O6 98°; C4-C5-N7-C8 2°; C5-N7-C9-Si10 -92° | 0.54 |
| 4 | C1-C2-C4-C5 -128°; C2-C4-C5-O6 -95°; C4-C5-N7-C8 -179°; C5-N7-C9-Si10 93° | 0.77 |
| 5 | C1-C2-C4-C5 -7°; C2-C4-C5-O6 104°; C4-C5-N7-C8 4°; C5-N7-C9-Si10 93° | 0.81 |

### C=C(C)CN(C)C(=O)CB(O)O

| conformer | shape | ΔE (kcal/mol) |
| --- | --- | --- |
| 1 | C1-C2-C4-N5 -119°; C2-C4-N5-C6 75°; C4-N5-C7-O8 4°; N5-C7-C9-B10 168°; C7-C9-B10-O11 8°; hydrogen bond O11-H···O8 1.78 Å | 0.00 |
| 2 | C1-C2-C4-N5 137°; C2-C4-N5-C6 106°; C4-N5-C7-O8 172°; N5-C7-C9-B10 114°; C7-C9-B10-O11 38°; hydrogen bond O11-H···O8 1.98 Å | 4.45 |
| 3 | C1-C2-C4-N5 122°; C2-C4-N5-C6 -74°; C4-N5-C7-O8 178°; N5-C7-C9-B10 132°; C7-C9-B10-O11 -154°; hydrogen bond O12-H···O8 1.87 Å | 5.12 |
| 4 | C1-C2-C4-N5 122°; C2-C4-N5-C6 -73°; C4-N5-C7-O8 -3°; N5-C7-C9-B10 92°; C7-C9-B10-O11 146° | 8.55 |
| 5 | C1-C2-C4-N5 129°; C2-C4-N5-C6 104°; C4-N5-C7-O8 180°; N5-C7-C9-B10 90°; C7-C9-B10-O11 7° | 9.81 |

### C=C(C)CN(C)C(=O)CC(=O)O

| conformer | shape | ΔE (kcal/mol) |
| --- | --- | --- |
| 1 | C1-C2-C4-N5 5°; C2-C4-N5-C6 87°; C4-N5-C7-O8 177°; N5-C7-C9-C10 172°; C7-C9-C10-O11 -174°; hydrogen bond O12-H···O8 1.64 Å | 0.00 |
| 2 | C1-C2-C4-N5 119°; C2-C4-N5-C6 -71°; C4-N5-C7-O8 2°; N5-C7-C9-C10 180°; C7-C9-C10-O11 -179°; hydrogen bond O12-H···O8 1.64 Å | 0.47 |
| 3 | C1-C2-C4-N5 -1°; C2-C4-N5-C6 93°; C4-N5-C7-O8 178°; N5-C7-C9-C10 -144°; C7-C9-C10-O11 153°; hydrogen bond O12-H···O8 1.69 Å | 0.80 |
| 4 | C1-C2-C4-N5 7°; C2-C4-N5-C6 80°; C4-N5-C7-O8 3°; N5-C7-C9-C10 166°; C7-C9-C10-O11 -168°; hydrogen bond O12-H···O8 1.65 Å | 0.99 |